Calculated enthalpies of isomers (isolated molecules, 298.15 K)

C13H20N6O4S (±1 kcal/mol)

isomer	ΔH relative to the lowest isomer listed (kcal/mol)
C#CN[C@]1(N(C)c2nnc(S(C)(=O)=O)[nH]2)CC[C@H](CC(N)=O)OC1	83.7
COC(=O)[C@]12NCCC[C@H]1[C@H](NC(=O)n1ncnc1N)S[C@H]2CO	0.0

C8H12 (±0.18 kcal/mol)

isomer	ΔH relative to the lowest isomer listed (kcal/mol)
C=C[C@@H]1[C@@H]2CCC[C@H]12	2.5
C=C[C@H]1[C@@H]2CCC[C@H]12	0.0

C10H15N5O3S (±0.8 kcal/mol)

isomer	ΔH relative to the lowest isomer listed (kcal/mol)
CC[C@]1([C@@H](O)Sc2ncnc(C(N)=O)n2)CCNO1	1.0
CS(=O)(=O)[C@H]1CCNC[C@H]1NC(=O)c1cncnn1	0.0